Calculated proton affinities (gas phase, 298.15 K, ±1.9 kJ/mol)

**NCC1CCCSC1**

ion formed	atom	proton affinity (kJ/mol)
[NH3+]CC1CCCSC1	N	942
NCC1CCC[SH+]C1	S	874

**COC(=O)COCF**

ion formed	atom	proton affinity (kJ/mol)
COC(=[OH+])COCF	O	837
C[OH+]C(=O)COCF	O	761

**NC(=O)C#CCC(N)=O**

ion formed	atom	proton affinity (kJ/mol)
NC(=O)CC#CC(N)=[OH+]	O	903

**N#CC1CCC(S)CC1**

ion formed	atom	proton affinity (kJ/mol)
[NH+]#CC1CCC(S)CC1	N	807
N#CC1CCC([SH2+])CC1	S	783

**NCC1NC1Cl**

ion formed	atom	proton affinity (kJ/mol)
[NH3+]CC1NC1Cl	N	933
NCC1[NH2+]C1Cl	N	918